## Isomers of C9H12O4S (calculated, gas phase, 298.15 K, from a machine-learned potential, ±1 kJ/mol)

isomer	relative enthalpy (kJ/mol)
O=C(O)CC[C@@H](O)[C@H](O)c1cccs1	0.0
O=C(O)CC[C@@H](O)[C@@H](O)c1cccs1	4.5